Geometry and vibrations, calculated (gas phase, Å, at the energy minimum):

C=CCC[C@](O)(OC)C1CC1, C9H16O2

27
C9H16O2
H -2.9352 0.6217 -0.8476
H -2.4312 0.3674 2.1986
H -0.2600 -0.9910 3.2372
C -1.3174 -0.2584 0.3916
H 0.9019 0.3686 -4.0437
H -1.2812 -1.1348 -0.2402
O -0.1609 1.1424 1.8850
H -0.7522 -2.2199 2.0526
C -2.5517 -0.0886 1.2292
H 0.8236 -2.3485 2.8604
H 2.6320 0.9671 -4.2962
C 1.8838 0.5613 -3.6310
H 1.5436 -1.1953 -0.9651
H -2.0587 1.8159 0.2226
H 1.8886 0.9781 0.2391
H 3.1500 0.5098 -1.9723
H -3.3038 -0.8600 1.1634
C 0.0448 0.1560 0.8960
H 0.4680 1.6281 -0.5828
C 0.0932 -1.6572 2.4502
O 0.7627 -0.9358 1.4294
C 1.1709 -0.2536 -1.3724
C 2.1549 0.3015 -2.3530
H 0.2320 -0.4630 -1.8871
C -2.3304 0.7892 0.0304
C 0.9287 0.7112 -0.2142
H 0.7040 1.4879 2.1199

Frequencies (harmonic, cm-1): 51, 60, 93, 112, 127, 148, 193, 221, 260, 284, 294, 327, 383, 396, 449, 488, 548, 617, 679, 731, 776, 800, 843, 904, 932, 946, 953, 958, 1018, 1025, 1044, 1059, 1075, 1087, 1101, 1146, 1151, 1182, 1185, 1205, 1212, 1223, 1232, 1253, 1291, 1316, 1325, 1349, 1397, 1458, 1460, 1466, 1475, 1478, 1501, 1503, 1516, 1521, 1695, 3023, 3032, 3042, 3082, 3102, 3102, 3137, 3143, 3145, 3149, 3154, 3177, 3234, 3239, 3253, 3827
Zero-point energy: 624.2 kJ/mol
Entropy at 298.15 K (vibrations below 60 cm^-1 counted as 60): 462.7 J/(mol K)
Rotational constants (GHz): 1.660, 0.661, 0.561

C#C[C@H]1CC[C@H](C(F)(F)F)[C@H]2C[C@@H](S)CCC[C@@]12S, C14H19F3S2

38
C14H19F3S2
C 0.4195 1.2221 -2.2480
S -1.8333 -3.7730 0.1513
C -0.6855 0.2124 -0.1318
H -1.5840 0.4141 0.4528
C 0.8900 -0.2183 1.8518
C -0.7399 -2.1609 2.0934
F -2.8930 1.9161 -0.7473
C -0.2732 -0.8168 2.6455
H -0.4212 3.0036 0.6372
H 0.2034 1.8303 -3.1264
F -2.3082 2.2409 -2.7926
H -1.4301 -2.6330 2.7932
C 2.4689 -0.1798 -0.5950
H 1.4935 -1.0298 1.4425
H 2.4638 1.5750 0.5064
C -1.4149 -2.0956 0.7287
C -0.6387 -1.3242 -0.3407
H 1.0886 2.8751 -1.0162
H 1.5521 0.3374 2.5205
C -0.8833 0.8994 -1.5117
H 0.1278 -2.8236 2.0171
C 1.7738 1.0342 -0.1449
H -2.3977 -1.6271 0.8394
H 2.3622 2.0829 -1.9263
H -0.5723 -4.2187 0.0850
H -1.1029 -0.1085 2.7036
H -1.4365 0.1824 -2.1192
H 3.6098 -1.9886 -1.3523
C 0.5090 0.7388 0.7079
H 0.0568 -0.9785 3.6723
C 3.0757 -1.1396 -1.0027
C 1.4482 1.9070 -1.3601
S 0.0578 2.2636 1.6358
H 0.8428 0.2838 -2.6105
F -1.2851 3.2688 -1.2190
C -1.8351 2.0852 -1.5465
H 0.3865 -1.6923 -0.3931
H -1.0953 -1.5644 -1.2999

Frequencies (harmonic, cm-1): 37, 65, 83, 90, 110, 132, 144, 165, 185, 202, 223, 232, 245, 254, 273, 290, 299, 315, 335, 348, 366, 398, 408, 425, 454, 485, 489, 534, 540, 592, 611, 636, 644, 655, 713, 728, 762, 768, 803, 834, 863, 875, 882, 890, 916, 947, 960, 974, 985, 1005, 1039, 1063, 1072, 1088, 1093, 1116, 1137, 1148, 1158, 1162, 1194, 1199, 1221, 1230, 1243, 1276, 1286, 1293, 1310, 1318, 1328, 1334, 1344, 1355, 1371, 1374, 1381, 1392, 1396, 1402, 1410, 1438, 1488, 1492, 1498, 1500, 1505, 1516, 2160, 2692, 2775, 3015, 3032, 3033, 3040, 3051, 3051, 3057, 3067, 3070, 3071, 3082, 3084, 3088, 3099, 3108, 3121, 3456
Zero-point energy: 804.4 kJ/mol
Entropy at 298.15 K (vibrations below 60 cm^-1 counted as 60): 576.4 J/(mol K)
Rotational constants (GHz): 0.390, 0.255, 0.223

C#C[C@H]1CC[C@H](C(F)(F)F)[C@@H]2C[C@H](S)CCC[C@]12S, C14H19F3S2

38
C14H19F3S2
C -0.2458 1.0844 -0.1464
C 2.1377 -1.3190 -0.8005
H -2.3585 0.1120 2.4648
C -1.8901 -2.1388 -1.5884
F -1.4617 -3.2609 -0.9875
H 2.0707 -1.7262 -1.8091
H -0.9488 4.2448 3.0719
H 2.6747 0.4886 -1.8349
H -1.5030 -1.7964 1.1697
H -0.0189 0.3524 1.8576
H 2.2651 0.5509 1.1804
S -1.4099 2.1330 -1.1231
H 0.8594 -1.1003 0.8918
H 1.2630 2.1167 -1.2481
C -0.2528 -0.3162 -0.8190
H 2.3946 -3.4770 0.2091
H -3.1595 -1.4762 0.6924
C -2.1175 0.2615 1.4127
C 2.3774 1.0375 0.2092
C 0.7500 -1.2956 -0.1734
H 1.0264 2.7027 0.3813
F -3.1941 -2.3246 -1.8377
C 2.8417 0.0432 -0.8516
C -0.7516 0.9586 1.3165
C -0.8850 3.3147 2.5636
H 0.0216 -0.1714 -1.8674
H -1.1202 3.2698 -0.4795
H -2.8713 0.9311 0.9985
H 0.3550 -2.3067 -0.2395
C 1.1167 1.7933 -0.2157
C -0.8094 2.2537 1.9950
H 3.1591 1.7870 0.3414
C -1.6867 -0.8801 -0.7702
H 3.9189 -0.1138 -0.7747
F -1.2683 -2.0737 -2.7735
C -2.1480 -1.0701 0.6723
S 3.2228 -2.4261 0.1649
H -2.3536 -0.1628 -1.2525

Frequencies (harmonic, cm-1): 37, 46, 70, 85, 96, 117, 135, 164, 196, 206, 222, 229, 232, 244, 251, 275, 301, 309, 334, 345, 380, 404, 437, 447, 462, 501, 517, 529, 540, 559, 587, 637, 642, 650, 663, 709, 720, 804, 826, 834, 862, 873, 885, 918, 936, 939, 957, 974, 983, 1025, 1041, 1064, 1068, 1082, 1094, 1113, 1139, 1150, 1164, 1183, 1191, 1208, 1219, 1233, 1257, 1268, 1276, 1301, 1310, 1318, 1335, 1340, 1345, 1359, 1370, 1383, 1389, 1394, 1399, 1400, 1411, 1430, 1488, 1490, 1493, 1505, 1508, 1517, 2169, 2696, 2703, 3031, 3033, 3037, 3042, 3045, 3051, 3059, 3066, 3067, 3076, 3081, 3085, 3090, 3098, 3111, 3131, 3460
Zero-point energy: 804.2 kJ/mol
Entropy at 298.15 K (vibrations below 60 cm^-1 counted as 60): 582.3 J/(mol K)
Rotational constants (GHz): 0.330, 0.308, 0.200

C#C[C@H]1CC[C@H](C(F)(F)F)[C@@H]2C[C@H](S)CCC[C@@]12S, C14H19F3S2

38
C14H19F3S2
H -4.4658 0.9025 -0.0560
C 0.8648 1.8133 1.6716
S 0.9046 -2.3083 0.3904
C -0.7553 -0.2151 -2.5954
C 0.4754 0.3271 -1.8571
H 1.7109 3.9374 0.9628
C -1.5572 -1.4003 -0.5082
H -2.2010 -1.8016 -2.5168
H 0.9563 -2.6098 -0.9053
S 1.9258 3.2383 2.0838
F 1.6649 -1.6067 -2.6782
C -2.6925 -0.4900 -0.3053
H -0.5692 -2.3322 -2.1830
H 1.8498 1.7618 -0.2252
C -0.7400 -0.7206 1.7645
C 1.7487 -0.2885 -2.4250
H -1.4586 0.1014 1.7899
C 0.3792 -0.4694 2.7784
C 0.2387 0.3612 -0.3277
C 1.3737 1.0473 0.4469
H 0.0791 1.4921 3.6330
H -1.2879 -1.6188 2.0574
H 1.7535 1.0171 3.4617
H -0.1234 2.2153 1.4425
H -0.6178 1.0466 -0.2615
H -1.5419 0.5370 -2.5187
C -3.6314 0.2572 -0.1795
C -1.2764 -1.5231 -2.0119
C 0.7810 0.9934 2.9628
H -0.5336 -0.3359 -3.6556
H -1.8414 -2.3798 -0.1177
F 2.8248 -0.1084 -1.6598
H 0.0548 -0.8479 3.7485
H 2.1500 0.3367 0.7324
F 2.0151 0.2858 -3.6121
C -0.3103 -0.9350 0.2982
H 1.2585 -1.0561 2.5135
H 0.5940 1.3761 -2.1381

Frequencies (harmonic, cm-1): 44, 56, 83, 97, 107, 116, 134, 152, 179, 229, 236, 246, 252, 258, 273, 278, 301, 316, 326, 341, 358, 408, 411, 427, 448, 501, 516, 535, 542, 581, 606, 630, 645, 656, 691, 725, 774, 782, 799, 835, 842, 872, 884, 896, 914, 927, 948, 964, 1012, 1019, 1059, 1074, 1078, 1085, 1103, 1126, 1135, 1144, 1156, 1166, 1192, 1206, 1226, 1234, 1240, 1262, 1290, 1296, 1308, 1323, 1327, 1340, 1352, 1368, 1375, 1376, 1387, 1394, 1399, 1403, 1411, 1446, 1485, 1488, 1493, 1497, 1507, 1509, 2161, 2696, 2774, 2977, 3027, 3034, 3046, 3047, 3052, 3053, 3055, 3058, 3071, 3074, 3083, 3097, 3100, 3105, 3121, 3458
Zero-point energy: 804.6 kJ/mol
Entropy at 298.15 K (vibrations below 60 cm^-1 counted as 60): 577.0 J/(mol K)
Rotational constants (GHz): 0.378, 0.278, 0.219

CCc1cn([Si](C)(C)C)c(O)c1C(C)(C)C, C13H25NOSi

41
C13H25NOSi
H -1.0622 3.3630 1.8434
C -2.5379 -2.0777 0.6314
Si 0.1640 2.9227 -0.2508
H -3.2043 -2.9272 0.4698
C -0.7456 0.2696 -0.3016
H 2.1094 -2.6963 0.1168
H -2.2795 -2.0375 1.6892
H 3.2088 -0.7306 2.1810
H -2.4943 0.0687 -1.0170
H 0.2857 -3.7492 -0.3829
H -2.1719 3.1767 0.4828
H -1.2763 4.6863 0.6935
H 3.9626 -2.2370 1.6652
H 2.6318 3.1954 -0.2766
H -2.1400 -1.4877 -2.1023
H -1.3116 -4.3586 0.0435
H -1.0466 2.8588 -2.3926
C 1.0004 -0.9005 0.4623
O -1.9116 0.7925 -0.7842
H 2.2319 0.9214 0.7223
H 1.9962 3.3528 1.3663
H 1.8079 4.6725 0.2149
H 0.6987 2.9014 -2.6595
H -3.0973 -1.1696 0.4047
C -0.6070 -3.5408 0.2035
C -1.2168 3.6008 0.7906
H 3.8018 -0.9002 0.5289
C 1.8060 3.5859 0.3185
C 1.3190 0.4303 0.4403
H -0.1621 4.3781 -2.2140
H -0.3377 -3.5336 1.2580
N 0.2428 1.1719 -0.0337
C -0.3622 -1.0216 -0.0215
H 1.5231 -2.5292 1.7487
C -1.2664 -2.2284 -0.2169
H -0.7503 -2.5372 -2.2999
C -0.1120 3.3005 -2.0488
H -2.3181 -3.2189 -1.8391
C -1.6438 -2.3721 -1.6985
C 3.3102 -1.4252 1.3474
C 1.9550 -1.9702 0.9168

Frequencies (harmonic, cm-1): 28, 34, 46, 85, 100, 110, 130, 147, 159, 164, 177, 182, 192, 200, 212, 221, 229, 249, 262, 269, 285, 288, 315, 342, 346, 372, 375, 403, 441, 453, 550, 627, 631, 642, 672, 683, 702, 705, 709, 732, 779, 780, 814, 814, 851, 872, 874, 877, 935, 954, 960, 994, 1043, 1054, 1073, 1098, 1106, 1145, 1172, 1229, 1240, 1248, 1284, 1289, 1290, 1296, 1304, 1311, 1348, 1399, 1405, 1406, 1413, 1433, 1454, 1463, 1463, 1464, 1470, 1480, 1481, 1482, 1488, 1492, 1499, 1505, 1513, 1518, 1520, 1527, 1579, 1615, 3023, 3027, 3030, 3031, 3031, 3034, 3038, 3041, 3067, 3089, 3098, 3108, 3109, 3110, 3111, 3113, 3113, 3113, 3117, 3121, 3127, 3129, 3136, 3277, 3870
Zero-point energy: 936.9 kJ/mol
Entropy at 298.15 K (vibrations below 60 cm^-1 counted as 60): 618.3 J/(mol K)
Rotational constants (GHz): 0.653, 0.337, 0.253

OCCn1cnc(O)c1, C5H8N2O2

17
C5H8N2O2
H 0.2097 -1.8339 -1.3017
H 1.0767 1.0489 -1.7986
N -0.4354 -0.3576 -0.0234
H -1.6197 1.4378 3.3561
C -0.2658 -1.0386 1.1303
C -1.1309 0.8217 1.6679
H -0.7809 -0.5776 -2.0611
O 2.3447 -0.2921 -0.8541
H 1.5983 -0.3654 -2.7215
H 2.1129 0.0623 0.0081
C -0.9929 0.8670 0.3067
C 1.2792 -0.0240 -1.7387
O -1.6444 1.7854 2.4603
H -1.2443 1.6101 -0.4255
N -0.6823 -0.3540 2.1806
H 0.1616 -2.0262 1.1525
C 0.0135 -0.7639 -1.3379

Frequencies (harmonic, cm-1): 42, 71, 156, 235, 319, 322, 352, 370, 457, 503, 615, 650, 657, 726, 753, 816, 886, 947, 1011, 1055, 1082, 1104, 1165, 1202, 1221, 1256, 1278, 1380, 1387, 1395, 1410, 1423, 1470, 1488, 1509, 1549, 1655, 3028, 3061, 3111, 3125, 3261, 3291, 3821, 3829
Zero-point energy: 361.5 kJ/mol
Entropy at 298.15 K (vibrations below 60 cm^-1 counted as 60): 382.7 J/(mol K)
Rotational constants (GHz): 3.778, 0.973, 0.939